Isomers (computed, gas phase, 298.15 K)

C3H5FN2OS (±0.016 eV):

isomer: ΔH relative to the lowest isomer listed (eV)
CC(=O)NC(=S)NF: 2.014
O=CNC(=S)NCF: 0.000

C11H15BO4 (±0.03 eV):

Cc1ccc(CC(=O)C[C@H](O)B(O)O)cc1: 0.366
Cc1ccc([C@H](O)CC(=O)CB(O)O)cc1: 0.184
O=C(CB(O)O)C[C@H](O)Cc1ccccc1: 0.162
CC(=O)O[C@H](CCc1ccccc1)B(O)O: 0.000

C13H19N3O5S (±0.04 eV):

CCO[C@H]1C[C@H](OC)[C@H](/N=N/c2cnccc2S(C)(=O)=O)O1: 2.311
CC(C)(C)c1cnc(C(=O)[C@H]2O[C@@H]2S(=O)(=O)[C@@H](C=O)CN)[nH]1: 1.202
COc1cnc(CCC[C@H]2C[C@H](NOC(=O)O)SN2)cc1O: 0.988
COC(=O)Cc1ncc(O[C@]2(N)CNC[C@@]2(CO)C(C)=O)s1: 0.000